Bond dissociation enthalpy by substituent (computed, isolated molecules, 298.15 K, from a machine-learned potential, ±0.02 eV)

| substituent | molecule | product | bond dissociation enthalpy (eV) |
| --- | --- | --- | --- |
| dimethylamino | CN(C)c1ccc2cc(N)oc2c1 | CN(C)c1ccc2[c]c(N)oc2c1 + [H] | 5.230 |
| amino | Nc1ccc2cc(N)oc2c1 | Nc1ccc2[c]c(N)oc2c1 + [H] | 5.231 |
| aminomethyl | NCc1ccc2cc(N)oc2c1 | NCc1ccc2[c]c(N)oc2c1 + [H] | 5.236 |
| isopropyl | CC(C)c1ccc2cc(N)oc2c1 | CC(C)c1ccc2[c]c(N)oc2c1 + [H] | 5.236 |
| methyl | Cc1ccc2cc(N)oc2c1 | Cc1ccc2[c]c(N)oc2c1 + [H] | 5.237 |
| tert-butyl | CC(C)(C)c1ccc2cc(N)oc2c1 | CC(C)(C)c1ccc2[c]c(N)oc2c1 + [H] | 5.237 |
| methoxy | COc1ccc2cc(N)oc2c1 | COc1ccc2[c]c(N)oc2c1 + [H] | 5.237 |
| ethyl | CCc1ccc2cc(N)oc2c1 | CCc1ccc2[c]c(N)oc2c1 + [H] | 5.237 |
| cyclopropyl | Nc1cc2ccc(C3CC3)cc2o1 | Nc1[c]c2ccc(C3CC3)cc2o1 + [H] | 5.237 |
| benzyl | Nc1cc2ccc(Cc3ccccc3)cc2o1 | Nc1[c]c2ccc(Cc3ccccc3)cc2o1 + [H] | 5.238 |
| hydroxy | Nc1cc2ccc(O)cc2o1 | Nc1[c]c2ccc(O)cc2o1 + [H] | 5.238 |
| acetamido | CC(=O)Nc1ccc2cc(N)oc2c1 | CC(=O)Nc1ccc2[c]c(N)oc2c1 + [H] | 5.240 |
| H | Nc1cc2ccccc2o1 | Nc1[c]c2ccccc2o1 + [H] | 5.240 |
| phenyl | Nc1cc2ccc(-c3ccccc3)cc2o1 | Nc1[c]c2ccc(-c3ccccc3)cc2o1 + [H] | 5.242 |
| hydroxymethyl | Nc1cc2ccc(CO)cc2o1 | Nc1[c]c2ccc(CO)cc2o1 + [H] | 5.244 |
| vinyl | C=Cc1ccc2cc(N)oc2c1 | C=Cc1ccc2[c]c(N)oc2c1 + [H] | 5.244 |
| acetoxy | CC(=O)Oc1ccc2cc(N)oc2c1 | CC(=O)Oc1ccc2[c]c(N)oc2c1 + [H] | 5.244 |
| fluoro | Nc1cc2ccc(F)cc2o1 | Nc1[c]c2ccc(F)cc2o1 + [H] | 5.246 |
| mercapto | Nc1cc2ccc(S)cc2o1 | Nc1[c]c2ccc(S)cc2o1 + [H] | 5.247 |
| methylthio | CSc1ccc2cc(N)oc2c1 | CSc1ccc2[c]c(N)oc2c1 + [H] | 5.247 |
| ethynyl | C#Cc1ccc2cc(N)oc2c1 | C#Cc1ccc2[c]c(N)oc2c1 + [H] | 5.249 |
| chloro | Nc1cc2ccc(Cl)cc2o1 | Nc1[c]c2ccc(Cl)cc2o1 + [H] | 5.250 |
| methoxycarbonyl | COC(=O)c1ccc2cc(N)oc2c1 | COC(=O)c1ccc2[c]c(N)oc2c1 + [H] | 5.250 |
| carbamoyl | NC(=O)c1ccc2cc(N)oc2c1 | NC(=O)c1ccc2[c]c(N)oc2c1 + [H] | 5.250 |
| acetyl | CC(=O)c1ccc2cc(N)oc2c1 | CC(=O)c1ccc2[c]c(N)oc2c1 + [H] | 5.251 |
| bromo | Nc1cc2ccc(Br)cc2o1 | Nc1[c]c2ccc(Br)cc2o1 + [H] | 5.251 |
| carboxy | Nc1cc2ccc(C(=O)O)cc2o1 | Nc1[c]c2ccc(C(=O)O)cc2o1 + [H] | 5.254 |
| formyl | Nc1cc2ccc(C=O)cc2o1 | Nc1[c]c2ccc(C=O)cc2o1 + [H] | 5.256 |
| trifluoromethyl | Nc1cc2ccc(C(F)(F)F)cc2o1 | Nc1[c]c2ccc(C(F)(F)F)cc2o1 + [H] | 5.257 |
| methylsulfonyl | CS(=O)(=O)c1ccc2cc(N)oc2c1 | CS(=O)(=O)c1ccc2[c]c(N)oc2c1 + [H] | 5.262 |
| cyano | N#Cc1ccc2cc(N)oc2c1 | N#Cc1ccc2[c]c(N)oc2c1 + [H] | 5.263 |
| nitro | Nc1cc2ccc([N+](=O)[O-])cc2o1 | Nc1[c]c2ccc([N+](=O)[O-])cc2o1 + [H] | 5.265 |

| substituent | molecule | product | bond dissociation enthalpy (eV) |
| --- | --- | --- | --- |
| H | CCC(C)Cl | CC[C](C)Cl + [H] | 4.188 |
| phenyl | CCC(Cl)Cc1ccccc1 | CC[C](Cl)Cc1ccccc1 + [H] | 4.193 |
| methyl | CCC(Cl)CC | CC[C](Cl)CC + [H] | 4.201 |
| methoxymethyl | CCC(Cl)CCOC | CC[C](Cl)CCOC + [H] | 4.203 |
| fluoro | CCC(Cl)CF | CC[C](Cl)CF + [H] | 4.209 |
| cyano | CCC(Cl)CC#N | CC[C](Cl)CC#N + [H] | 4.226 |
| ethynyl | C#CCC(Cl)CC | C#CC[C](Cl)CC + [H] | 4.228 |

| substituent | molecule | product | bond dissociation enthalpy (eV) |
| --- | --- | --- | --- |
| phenyl | Clc1ccc(CCc2ccccc2)cc1 | Clc1ccc(C[CH]c2ccccc2)cc1 + [H] | 3.870 |
| amino | NCCc1ccc(Cl)cc1 | N[CH]Cc1ccc(Cl)cc1 + [H] | 3.988 |
| cyano | N#CCCc1ccc(Cl)cc1 | N#C[CH]Cc1ccc(Cl)cc1 + [H] | 4.055 |
| acetamido | CC(=O)NCCc1ccc(Cl)cc1 | CC(=O)N[CH]Cc1ccc(Cl)cc1 + [H] | 4.065 |
| carboxy | O=C(O)CCc1ccc(Cl)cc1 | O=C(O)[CH]Cc1ccc(Cl)cc1 + [H] | 4.089 |
| dihydroxyboryl | OB(O)CCc1ccc(Cl)cc1 | OB(O)[CH]Cc1ccc(Cl)cc1 + [H] | 4.108 |
| acetoxy | CC(=O)OCCc1ccc(Cl)cc1 | CC(=O)O[CH]Cc1ccc(Cl)cc1 + [H] | 4.273 |
| methyl | CCCc1ccc(Cl)cc1 | C[CH]Cc1ccc(Cl)cc1 + [H] | 4.298 |
| aminomethyl | NCCCc1ccc(Cl)cc1 | NC[CH]Cc1ccc(Cl)cc1 + [H] | 4.314 |
| fluoro | FCCc1ccc(Cl)cc1 | F[CH]Cc1ccc(Cl)cc1 + [H] | 4.330 |
| H | CCc1ccc(Cl)cc1 | [CH2]Cc1ccc(Cl)cc1 + [H] | 4.414 |